## Conformers, calculated (gas phase, atoms numbered as in the SMILES, hydrogens last, ±0.4 kJ/mol)

### CO[C@@H]1[C@H](C(=O)Nc2snnc2O)CC[C@@H]1S(N)(=O)=O

conformer,shape,ΔE (kJ/mol)
1,C1-O2-C3-C4 -79°; C3-C4-C5-O6 119°; C4-C5-N7-C8 178°; C5-N7-C8-S9 4°; N11-C12-O13-H27 3°; hydrogen bond N7-H···O19 1.89 Å,0.00
2,C1-O2-C3-C4 -146°; C3-C4-C5-O6 139°; C4-C5-N7-C8 -179°; C5-N7-C8-S9 1°; N11-C12-O13-H27 1°; hydrogen bond N7-H···O2 1.92 Å,7.20
3,C1-O2-C3-C4 -132°; C3-C4-C5-O6 144°; C4-C5-N7-C8 -178°; C5-N7-C8-S9 4°; N11-C12-O13-H27 1°,7.74
4,C1-O2-C3-C4 -142°; C3-C4-C5-O6 -134°; C4-C5-N7-C8 -176°; C5-N7-C8-S9 -8°; N11-C12-O13-H27 -1°; hydrogen bond N7-H···O2 1.95 Å,8.49
5,C1-O2-C3-C4 -71°; C3-C4-C5-O6 -177°; C4-C5-N7-C8 -172°; C5-N7-C8-S9 -10°; N11-C12-O13-H27 141°; hydrogen bond N7-H···O2 1.91 Å; hydrogen bond O13-H···O19 1.93 Å,13.99

### NCCC(=O)CC(F)(F)F

conformer,shape,ΔE (kJ/mol)
1,H11-N1-C2-C3 -166°; N1-C2-C3-C4 -64°; C2-C3-C4-O5 -8°; C3-C4-C6-C7 51°; C4-C6-C7-F8 169°,0.00
2,H11-N1-C2-C3 77°; N1-C2-C3-C4 -64°; C2-C3-C4-O5 -12°; C3-C4-C6-C7 173°; C4-C6-C7-F8 62°,2.44
3,H11-N1-C2-C3 62°; N1-C2-C3-C4 49°; C2-C3-C4-O5 -131°; C3-C4-C6-C7 65°; C4-C6-C7-F8 174°,2.59
4,H11-N1-C2-C3 174°; N1-C2-C3-C4 -63°; C2-C3-C4-O5 -87°; C3-C4-C6-C7 48°; C4-C6-C7-F8 46°,4.26
5,H11-N1-C2-C3 -61°; N1-C2-C3-C4 64°; C2-C3-C4-O5 8°; C3-C4-C6-C7 -54°; C4-C6-C7-F8 70°,4.61

### O[C@@H]([SiH3])/C=C\c1ccc(F)cc1

conformer,shape,ΔE (kJ/mol)
1,H13-O1-C2-Si3 -178°; O1-C2-C4-C5 134°; C4-C5-C6-C7 39°,0.00
2,H13-O1-C2-Si3 -77°; O1-C2-C4-C5 92°; C4-C5-C6-C7 147°,7.22
3,H13-O1-C2-Si3 -165°; O1-C2-C4-C5 -16°; C4-C5-C6-C7 -41°,8.69
4,H13-O1-C2-Si3 56°; O1-C2-C4-C5 150°; C4-C5-C6-C7 123°,9.78
5,H13-O1-C2-Si3 -80°; O1-C2-C4-C5 -24°; C4-C5-C6-C7 124°,10.97

### CC[C@@H]1C(=O)NC(=O)[C@@H]1COC

conformer,shape,ΔE (kJ/mol)
1,C1-C2-C3-C4 -165°; C7-C9-C10-O11 -57°; C9-C10-O11-C12 179°,0.00
2,C1-C2-C3-C4 -72°; C7-C9-C10-O11 -58°; C9-C10-O11-C12 177°,2.46
3,C1-C2-C3-C4 -68°; C7-C9-C10-O11 174°; C9-C10-O11-C12 -179°,4.07
4,C1-C2-C3-C4 49°; C7-C9-C10-O11 172°; C9-C10-O11-C12 -179°,4.84
5,C1-C2-C3-C4 -159°; C7-C9-C10-O11 169°; C9-C10-O11-C12 179°,7.31

### CC[C@@H]1C(=O)NC(=O)[C@H]1COC

conformer,shape,ΔE (kJ/mol)
1,C1-C2-C3-C4 -174°; C7-C9-C10-O11 63°; C9-C10-O11-C12 -176°,0.00
2,C1-C2-C3-C4 57°; C7-C9-C10-O11 62°; C9-C10-O11-C12 -176°,1.08
3,C1-C2-C3-C4 -71°; C7-C9-C10-O11 64°; C9-C10-O11-C12 -172°,3.26
4,C1-C2-C3-C4 -172°; C7-C9-C10-O11 -178°; C9-C10-O11-C12 -179°,3.29
5,C1-C2-C3-C4 58°; C7-C9-C10-O11 -178°; C9-C10-O11-C12 179°,3.59

### C[Si](C)(C)[C@@H](Br)C[C@@H]1CO1

conformer,shape,ΔE (kJ/mol)
1,C1-Si2-C5-Br6 -176°; Si2-C5-C7-C8 -57°; C5-C7-C8-C9 154°,0.00
2,C1-Si2-C5-Br6 -63°; Si2-C5-C7-C8 174°; C5-C7-C8-C9 -89°,4.44
3,C1-Si2-C5-Br6 70°; Si2-C5-C7-C8 -58°; C5-C7-C8-C9 -97°,7.93
4,C1-Si2-C5-Br6 -68°; Si2-C5-C7-C8 65°; C5-C7-C8-C9 132°,8.30
5,C1-Si2-C5-Br6 171°; Si2-C5-C7-C8 68°; C5-C7-C8-C9 -107°,10.66